## Calculated geometry (gas phase, Å, at the energy minimum)

### N#C[C@@H]1CCC[C@H]2CC[C@@H]2C1, C10H15N

Rotational constants (GHz): 1.950, 0.774, 0.594

26
N#C[C@@H]1CCC[C@H]2CC[C@@H]2C1 C10H15N
N 3.7516 -1.7851 1.4211
C 2.6699 -1.5839 1.0638
C 1.3073 -1.2951 0.6006
C 1.3085 -1.1483 -0.9357
C -0.0866 -1.2469 -1.5691
C -0.8501 0.0764 -1.7083
C -0.6591 0.9804 -0.5061
C -1.7773 1.9061 0.0187
C -1.2534 1.6266 1.4464
C -0.5999 0.3403 0.8950
C 0.7620 -0.0911 1.3848
H 0.7014 -2.1725 0.8453
H 1.8020 -0.2136 -1.2111
H 1.9299 -1.9514 -1.3320
H -0.6809 -1.9470 -0.9764
H 0.0082 -1.7001 -2.5563
H -0.5266 0.5940 -2.6138
H -1.9118 -0.1450 -1.8401
H 0.2509 1.5757 -0.6253
H -1.8007 2.9361 -0.3293
H -2.7564 1.4514 -0.1352
H -0.4909 2.3518 1.7324
H -1.9759 1.5291 2.2531
H -1.3166 -0.4851 0.9554
H 1.4587 0.7446 1.2762
H 0.7359 -0.3475 2.4460

### N#C[C@@H]1CCC[C@@H]2CC[C@@H]3C[C@H](N)CC[C@@]23S1, C14H22N2S

Rotational constants (GHz): 0.587, 0.397, 0.282

39
N#C[C@@H]1CCC[C@@H]2CC[C@@H]3C[C@H](N)CC[C@@]23S1 C14H22N2S
N -0.8808 1.6326 -4.2755
C -0.7193 1.6522 -3.1300
C -0.5088 1.7116 -1.6840
C -0.0862 3.1186 -1.2511
C 0.4275 3.1737 0.1839
C -0.3802 2.3651 1.2072
C 0.0688 0.9215 1.4729
C 1.5446 0.7890 1.9342
C 2.0619 -0.5612 1.3903
C 0.7945 -1.2716 0.9327
C 0.8910 -2.4783 0.0193
C -0.5068 -3.0369 -0.2398
N -0.4042 -4.1819 -1.1389
C -1.4694 -1.9484 -0.7314
C -1.4959 -0.7138 0.1720
C -0.0937 -0.1446 0.3761
S 0.6612 0.3972 -1.2138
H -1.4603 1.4607 -1.2182
H -0.9543 3.7709 -1.3731
H 0.6854 3.4842 -1.9289
H 1.4650 2.8440 0.1933
H 0.4374 4.2213 0.4874
H -0.3214 2.8796 2.1687
H -1.4417 2.3756 0.9385
H -0.5644 0.5615 2.2925
H 1.5941 0.8254 3.0222
H 2.1533 1.6113 1.5645
H 2.7373 -0.4069 0.5483
H 2.5992 -1.1378 2.1417
H 0.2668 -1.5965 1.8401
H 1.3592 -2.2054 -0.9313
H 1.5071 -3.2574 0.4699
H -0.8871 -3.4172 0.7147
H -1.3214 -4.5697 -1.3219
H -0.0402 -3.8760 -2.0342
H -2.4743 -2.3706 -0.8027
H -1.1725 -1.6533 -1.7407
H -1.8701 -0.9906 1.1636
H -2.2013 0.0220 -0.2187

### N#C[C@@H]1CCC[C@H]2CC[C@@H]3C[C@@H](N)CC[C@@]23S1, C14H22N2S

Rotational constants (GHz): 0.636, 0.355, 0.298

39
N#C[C@@H]1CCC[C@H]2CC[C@@H]3C[C@@H](N)CC[C@@]23S1 C14H22N2S
N -2.4714 4.1624 1.6345
C -2.1482 3.2074 1.0676
C -1.7729 1.9832 0.3558
C -2.9746 1.0096 0.3538
C -2.9214 -0.1043 -0.6998
C -2.1116 -1.3634 -0.3351
C -0.9963 -1.0861 0.6515
C -0.2428 -2.2910 1.2328
C 1.0183 -1.6457 1.8211
C 1.4139 -0.7610 0.6506
C 2.5974 0.1834 0.6547
C 2.8355 0.6448 -0.7924
N 3.3620 -0.4921 -1.5565
C 1.5507 1.1381 -1.4686
C 0.3201 0.2347 -1.2910
C 0.1070 -0.0809 0.1929
S -0.1911 1.4764 1.1275
H -1.5632 2.2717 -0.6766
H -3.8443 1.6311 0.1310
H -3.1292 0.6159 1.3588
H -2.5506 0.3273 -1.6305
H -3.9489 -0.4043 -0.9092
H -1.7232 -1.8267 -1.2449
H -2.7803 -2.0968 0.1221
H -1.4640 -0.6252 1.5208
H 0.0420 -2.9997 0.4505
H -0.8520 -2.8227 1.9632
H 0.7729 -1.0632 2.7123
H 1.7926 -2.3670 2.0800
H 1.6266 -1.4666 -0.1598
H 3.4946 -0.3245 1.0186
H 2.4305 1.0467 1.3014
H 3.5393 1.4848 -0.7762
H 4.2500 -0.7899 -1.1720
H 3.5383 -0.2139 -2.5134
H 1.3157 2.1253 -1.0698
H 1.7487 1.2674 -2.5359
H -0.5374 0.7246 -1.7500
H 0.4673 -0.7097 -1.8200